## Enthalpies of isomers (computed, isolated molecules, 298.15 K)

### C8H11FO2 (±0.9 kJ/mol)

isomer	ΔH relative to the lowest isomer listed (kJ/mol)
O=C(O)C/C(=C/CF)C1CC1	0.0
O=C(O)C/C(=C\CF)C1CC1	0.6

### C12H14F2N4O2 (±4 kJ/mol)

isomer	ΔH relative to the lowest isomer listed (kJ/mol)
COC(=O)c1cc(C)cn1Cc1nnc(C(F)F)n1C	0.0
CC(C)(c1nnno1)[C@H](COc1cccnc1)C(F)F	193.7

### C8H7ClO (±0.8 kJ/mol)

isomer	ΔH relative to the lowest isomer listed (kJ/mol)
C=C/C=C(\C#CC)C(=O)Cl	0.0
C=C/C=C(/C#CC)C(=O)Cl	12.0

### C17H21NO3S2 (±1.4 kJ/mol)

isomer	ΔH relative to the lowest isomer listed (kJ/mol)
CO[C@H]1CC[C@H]2CCC[C@@]2(S(=O)(=O)c2cccc3ncsc23)C1	0.0
CO[C@H]1CC[C@@H]2CCC[C@]2(S(=O)(=O)c2cccc3ncsc23)C1	5.5
CO[C@H]1CC[C@@H]2CCC[C@@]2(S(=O)(=O)c2cccc3ncsc23)C1	21.8
CO[C@H]1CC[C@H]2CCC[C@]2(S(=O)(=O)c2cccc3ncsc23)C1	41.5

### C10H19NO (±0.9 kJ/mol)

isomer	ΔH relative to the lowest isomer listed (kJ/mol)
CC(C)(C)[C@H]1CC[C@H](CN)C1=O	0.0
CC(C)(C)[C@H]1CC[C@@H](CN)C1=O	4.8

### C13H17NO2 (±1.1 kJ/mol)

isomer	ΔH relative to the lowest isomer listed (kJ/mol)
C=CO[C@H](/C=C/Oc1ccccc1)N(C)C	0.0
C=CO[C@H](/C=C\Oc1ccccc1)N(C)C	5.6

### C8H10S (±0.8 kJ/mol)

isomer	ΔH relative to the lowest isomer listed (kJ/mol)
CC#C/C=C\C=C/SC	0.0
CC#C/C=C\C=C\SC	0.0
CC#C/C=C/C=C\SC	1.4
CC#C/C=C/C=C/SC	1.8

### C9H19NOSi (±0.9 kJ/mol)

isomer	ΔH relative to the lowest isomer listed (kJ/mol)
CN(C)CC(=O)/C=C/[Si](C)(C)C	0.0
CN(C)CC(=O)/C=C\[Si](C)(C)C	2.5